## Enthalpies of isomers (calculated, gas phase, 298.15 K)

### C19H25NO3 (±1.4 kJ/mol)

isomer: relative enthalpy (kJ/mol)
COC(=O)[C@]12CCCC[C@@H]1[C@@H](C(=O)Nc1ccccc1)CCC2: 0.0
COC(=O)[C@]12CCCC[C@H]1[C@@H](C(=O)Nc1ccccc1)CCC2: 0.7
COC(=O)[C@]12CCCC[C@H]1[C@H](C(=O)Nc1ccccc1)CCC2: 1.1
COC(=O)[C@]12CCCC[C@@H]1[C@H](C(=O)Nc1ccccc1)CCC2: 8.0

### C6H12N2OSSi (±2 kJ/mol)

C[Si](C)(C)c1nsnc1CO: 0.0
C[Si](C)(C)[C@H](S)c1nnco1: 51.4
C[Si](C)(C)c1snnc1CO: 55.7
C[Si](C)(C)N(O)c1ccns1: 100.3
CSc1onnc1[Si](C)(C)C: 144.0

### C18H24N4 (±1.3 kJ/mol)

c1cc2cnc(CC[C@H]3CC[C@@H]4CCCN[C@H]4C3)nc2cn1: 0.0
c1cc2cnc(CC[C@H]3CC[C@H]4CCCN[C@H]4C3)nc2cn1: 8.3
c1cc2cnc(CC[C@H]3CC[C@H]4CCCN[C@@H]4C3)nc2cn1: 22.5
c1cc2cnc(CC[C@H]3CC[C@@H]4CCCN[C@@H]4C3)nc2cn1: 28.0

### C13H13N7 (±4 kJ/mol)

c1ncn(CCc2cnc3nc4c(nc3n2)CCC4)n1: 0.0
Cc1cc2c(N)nncc2cc1NCc1ncncn1: 16.0
NCc1c(CNc2cncnn2)ccc2ncncc12: 90.9
C[C@H](c1nnn[nH]1)c1cnccc1Cc1ccnnc1: 203.7